# Computed vibrations of CN(C)[C@H]1CCN(N)C(=O)C1, C7H15N3O (isolated molecules, harmonic)

Harmonic vibrations (cm^-1): 47, 76, 101, 122, 185, 204, 232, 242, 278, 337, 350, 361, 399, 446, 492, 507, 557, 631, 679, 748, 829, 916, 919, 965, 1006, 1045, 1066, 1069, 1099, 1114, 1145, 1147, 1180, 1190, 1239, 1259, 1286, 1299, 1310, 1323, 1343, 1344, 1383, 1389, 1410, 1443, 1467, 1474, 1485, 1496, 1500, 1507, 1514, 1525, 1538, 1699, 1716, 2883, 2937, 2943, 3018, 3046, 3052, 3095, 3097, 3098, 3119, 3132, 3146, 3148, 3451, 3519
Zero-point energy: 144.8 kcal/mol
Entropy at 298.15 K (vibrations below 60 cm^-1 counted as 60): 442.0 J/(mol K)
Rotational constants (GHz): 2.250, 0.687, 0.547